# Conformers of Clc1ccc([C@@H]2CC[C@@H](C3CC3)CC2)cc1 (computed, gas phase, atoms numbered as in the SMILES, hydrogens last, ±0.4 kJ/mol)

| conformer | shape | relative energy (kJ/mol) |
| --- | --- | --- |
| 1 | C4-C5-C6-C7 -118°; C8-C9-C10-C11 -154°; C5 on C6 equatorial; C10 on C9 equatorial | 0.0 |
| 2 | C4-C5-C6-C7 -120°; C8-C9-C10-C11 -32°; C5 on C6 equatorial; C10 on C9 equatorial | 7.0 |
| 3 | C4-C5-C6-C7 40°; C8-C9-C10-C11 -86° | 29.9 |
| 4 | C4-C5-C6-C7 62°; C8-C9-C10-C11 -152° | 31.1 |